Conformers (computed, isolated molecules, atoms numbered as in the SMILES, hydrogens last, from a machine-learned potential, ±0.1 kcal/mol):

CCO[C@H]1C[C@]2([Si](C)(C)C)COCC[C@@H]2CCCN1

{"conformer": "1", "shape": "C1-C2-O3-C4 -179°; C2-O3-C4-C5 170°; C5-C6-Si7-C8 -72°; C5 on C6 equatorial; Si7 on C6 axial; C16 on C15 axial", "delta_e_kcal_per_mol": 0.00}
{"conformer": "2", "shape": "C1-C2-O3-C4 180°; C2-O3-C4-C5 167°; C5-C6-Si7-C8 170°", "delta_e_kcal_per_mol": 2.69}
{"conformer": "3", "shape": "C1-C2-O3-C4 180°; C2-O3-C4-C5 172°; C5-C6-Si7-C8 165°; C5 on C6 equatorial; Si7 on C6 axial; C16 on C15 axial", "delta_e_kcal_per_mol": 2.97}
{"conformer": "4", "shape": "C1-C2-O3-C4 -85°; C2-O3-C4-C5 165°; C5-C6-Si7-C8 -70°", "delta_e_kcal_per_mol": 3.04}
{"conformer": "5", "shape": "C1-C2-O3-C4 -85°; C2-O3-C4-C5 156°; C5-C6-Si7-C8 -71°", "delta_e_kcal_per_mol": 3.17}

CCO[C@H]1C[C@H]2[C@H](CCC[C@H]2N(C)C)[C@H]2CCCC[C@]12NNC

{"conformer": "1", "shape": "C1-C2-O3-C4 85°; C2-O3-C4-C5 89°; C10-C11-N12-C13 -163°; C19-C20-N21-N22 -50°; C20-N21-N22-C23 173°; hydrogen bond N22-H···O3 2.22 Å", "delta_e_kcal_per_mol": 0.00}
{"conformer": "2", "shape": "C1-C2-O3-C4 -70°; C2-O3-C4-C5 101°; C10-C11-N12-C13 -92°; C19-C20-N21-N22 178°; C20-N21-N22-C23 -161°", "delta_e_kcal_per_mol": 1.28}
{"conformer": "3", "shape": "C1-C2-O3-C4 177°; C2-O3-C4-C5 82°; C10-C11-N12-C13 -20°; C19-C20-N21-N22 -43°; C20-N21-N22-C23 164°; hydrogen bond N22-H···O3 2.16 Å", "delta_e_kcal_per_mol": 3.45}
{"conformer": "4", "shape": "C1-C2-O3-C4 -179°; C2-O3-C4-C5 83°; C10-C11-N12-C13 -178°; C19-C20-N21-N22 -55°; C20-N21-N22-C23 160°; hydrogen bond N22-H···O3 2.15 Å", "delta_e_kcal_per_mol": 4.82}
{"conformer": "5", "shape": "C1-C2-O3-C4 180°; C2-O3-C4-C5 71°; C10-C11-N12-C13 -81°; C19-C20-N21-N22 -45°; C20-N21-N22-C23 -159°; hydrogen bond N22-H···O3 2.03 Å", "delta_e_kcal_per_mol": 5.06}

CCO[C@H]1C[C@H]2[C@H](CCC[C@@H]2N(C)C)[C@H]2CCCC[C@@]12NNC

{"conformer": "1", "shape": "C1-C2-O3-C4 169°; C2-O3-C4-C5 74°; C10-C11-N12-C13 66°; C19-C20-N21-N22 -165°; C20-N21-N22-C23 -52°", "delta_e_kcal_per_mol": 0.00}
{"conformer": "2", "shape": "C1-C2-O3-C4 85°; C2-O3-C4-C5 84°; C10-C11-N12-C13 78°; C19-C20-N21-N22 57°; C20-N21-N22-C23 163°", "delta_e_kcal_per_mol": 0.54}
{"conformer": "3", "shape": "C1-C2-O3-C4 60°; C2-O3-C4-C5 60°; C10-C11-N12-C13 77°; C19-C20-N21-N22 59°; C20-N21-N22-C23 -176°", "delta_e_kcal_per_mol": 1.88}
{"conformer": "4", "shape": "C1-C2-O3-C4 84°; C2-O3-C4-C5 89°; C10-C11-N12-C13 -63°; C19-C20-N21-N22 62°; C20-N21-N22-C23 -153°", "delta_e_kcal_per_mol": 2.54}
{"conformer": "5", "shape": "C1-C2-O3-C4 -180°; C2-O3-C4-C5 147°; C10-C11-N12-C13 -169°; C19-C20-N21-N22 176°; C20-N21-N22-C23 149°", "delta_e_kcal_per_mol": 2.89}

CCO[C@H]1C[C@H]2[C@H](N(C)C)C[C@]2(NCc2ccnnc2)CN1

{"conformer": "1", "shape": "C1-C2-O3-C4 -165°; C2-O3-C4-C5 -53°; C6-C7-N8-C9 69°; C11-C12-N13-C14 -64°; C12-N13-C14-C15 101°; O3 on C4 equatorial; C7 on C6 equatorial; C11 on C12 equatorial; N13 on C12 axial; hydrogen bond N13-H···N22 2.25 Å", "delta_e_kcal_per_mol": 0.00}
{"conformer": "2", "shape": "C1-C2-O3-C4 174°; C2-O3-C4-C5 75°; C6-C7-N8-C9 70°; C11-C12-N13-C14 -65°; C12-N13-C14-C15 102°; O3 on C4 equatorial; C7 on C6 equatorial; C11 on C12 equatorial; N13 on C12 axial; hydrogen bond N13-H···N22 2.25 Å", "delta_e_kcal_per_mol": 0.18}
{"conformer": "3", "shape": "C1-C2-O3-C4 -175°; C2-O3-C4-C5 166°; C6-C7-N8-C9 69°; C11-C12-N13-C14 -72°; C12-N13-C14-C15 -100°; O3 on C4 equatorial; C7 on C6 equatorial; C11 on C12 equatorial; N13 on C12 axial", "delta_e_kcal_per_mol": 0.89}
{"conformer": "4", "shape": "C1-C2-O3-C4 -164°; C2-O3-C4-C5 169°; C6-C7-N8-C9 69°; C11-C12-N13-C14 -78°; C12-N13-C14-C15 174°; O3 on C4 equatorial; C7 on C6 equatorial; C11 on C12 equatorial; N13 on C12 axial", "delta_e_kcal_per_mol": 0.92}
{"conformer": "5", "shape": "C1-C2-O3-C4 -75°; C2-O3-C4-C5 112°; C6-C7-N8-C9 -168°; C11-C12-N13-C14 -66°; C12-N13-C14-C15 -64°; O3 on C4 equatorial; C7 on C6 equatorial; C11 on C12 equatorial; N13 on C12 axial", "delta_e_kcal_per_mol": 3.13}

CCO[C@H]1C[C@H]2[C@@H](N(C)C)C[C@]2(NCc2ccnnc2)CN1

{"conformer": "1", "shape": "C1-C2-O3-C4 -180°; C2-O3-C4-C5 166°; C6-C7-N8-C9 168°; C11-C12-N13-C14 -74°; C12-N13-C14-C15 -99°; O3 on C4 equatorial; C7 on C6 equatorial; C11 on C12 equatorial; N13 on C12 axial; hydrogen bond N13-H···N8 2.14 Å", "delta_e_kcal_per_mol": 0.00}
{"conformer": "2", "shape": "C1-C2-O3-C4 171°; C2-O3-C4-C5 67°; C6-C7-N8-C9 -73°; C11-C12-N13-C14 -71°; C12-N13-C14-C15 179°; O3 on C4 equatorial; C7 on C6 equatorial; C11 on C12 equatorial; N13 on C12 axial; hydrogen bond N13-H···N8 2.14 Å", "delta_e_kcal_per_mol": 2.53}
{"conformer": "3", "shape": "C1-C2-O3-C4 179°; C2-O3-C4-C5 79°; C6-C7-N8-C9 168°; C11-C12-N13-C14 -72°; C12-N13-C14-C15 175°; O3 on C4 equatorial; C7 on C6 equatorial; C11 on C12 equatorial; N13 on C12 axial; hydrogen bond N13-H···N8 2.15 Å", "delta_e_kcal_per_mol": 3.12}
{"conformer": "4", "shape": "C1-C2-O3-C4 -108°; C2-O3-C4-C5 70°; C6-C7-N8-C9 -70°; C11-C12-N13-C14 -76°; C12-N13-C14-C15 -96°; O3 on C4 equatorial; C7 on C6 equatorial; C11 on C12 equatorial; N13 on C12 axial; hydrogen bond N13-H···N8 2.14 Å", "delta_e_kcal_per_mol": 4.91}
{"conformer": "5", "shape": "C1-C2-O3-C4 68°; C2-O3-C4-C5 -96°; C6-C7-N8-C9 -73°; C11-C12-N13-C14 -70°; C12-N13-C14-C15 -180°; O3 on C4 equatorial; C7 on C6 equatorial; C11 on C12 equatorial; N13 on C12 axial; hydrogen bond N13-H···N8 2.15 Å", "delta_e_kcal_per_mol": 5.43}

CCO[C@H]1C[C@@H]2[C@H](N(C)C)C[C@@]2(NCc2ccnnc2)CN1

{"conformer": "1", "shape": "C1-C2-O3-C4 -177°; C2-O3-C4-C5 171°; C6-C7-N8-C9 73°; C11-C12-N13-C14 71°; C12-N13-C14-C15 -170°; O3 on C4 axial; C7 on C6 equatorial; C11 on C12 equatorial; N13 on C12 axial; hydrogen bond N13-H···N8 2.13 Å", "delta_e_kcal_per_mol": 0.00}
{"conformer": "2", "shape": "C1-C2-O3-C4 105°; C2-O3-C4-C5 172°; C6-C7-N8-C9 -168°; C11-C12-N13-C14 74°; C12-N13-C14-C15 101°; O3 on C4 axial; C7 on C6 equatorial; C11 on C12 equatorial; N13 on C12 axial; hydrogen bond N13-H···N8 2.14 Å", "delta_e_kcal_per_mol": 0.84}
{"conformer": "3", "shape": "C1-C2-O3-C4 106°; C2-O3-C4-C5 171°; C6-C7-N8-C9 73°; C11-C12-N13-C14 70°; C12-N13-C14-C15 -174°; O3 on C4 axial; C7 on C6 equatorial; C11 on C12 equatorial; N13 on C12 axial; hydrogen bond N13-H···N8 2.15 Å", "delta_e_kcal_per_mol": 1.25}